Computed conformers (gas phase, atoms numbered as in the SMILES, hydrogens last, from a machine-learned potential, ±0.4 kJ/mol)

**CSc1cccc(C(=O)C[N+](=O)[O-])c1**

{"conformer": "1", "shape": "C1-S2-C3-C4 174°; C6-C7-C8-O9 11°; C7-C8-C10-N11 55°; C8-C10-N11-O12 -131°", "energy_above_the_lowest_kj_per_mol": 0.00}
{"conformer": "2", "shape": "C1-S2-C3-C4 -180°; C6-C7-C8-O9 -168°; C7-C8-C10-N11 58°; C8-C10-N11-O12 44°", "energy_above_the_lowest_kj_per_mol": 0.62}
{"conformer": "3", "shape": "C1-S2-C3-C4 -1°; C6-C7-C8-O9 1°; C7-C8-C10-N11 180°; C8-C10-N11-O12 90°", "energy_above_the_lowest_kj_per_mol": 2.49}
{"conformer": "4", "shape": "C1-S2-C3-C4 0°; C6-C7-C8-O9 179°; C7-C8-C10-N11 -179°; C8-C10-N11-O12 89°", "energy_above_the_lowest_kj_per_mol": 3.15}
{"conformer": "5", "shape": "C1-S2-C3-C4 -72°; C6-C7-C8-O9 1°; C7-C8-C10-N11 -178°; C8-C10-N11-O12 -90°", "energy_above_the_lowest_kj_per_mol": 7.43}

**Cc1cccc(C(=O)CC#N)c1**

{"conformer": "1", "shape": "C5-C6-C7-O8 -176°; C6-C7-C9-C10 64°", "energy_above_the_lowest_kj_per_mol": 0.00}
{"conformer": "2", "shape": "C5-C6-C7-O8 3°; C6-C7-C9-C10 64°", "energy_above_the_lowest_kj_per_mol": 0.09}
{"conformer": "3", "shape": "C5-C6-C7-O8 179°; C6-C7-C9-C10 180°", "energy_above_the_lowest_kj_per_mol": 2.26}
{"conformer": "4", "shape": "C5-C6-C7-O8 -1°; C6-C7-C9-C10 -180°", "energy_above_the_lowest_kj_per_mol": 3.01}

**Cc1cccc(C(=O)CC(C)(C)C)c1**

{"conformer": "1", "shape": "C5-C6-C7-O8 180°; C6-C7-C9-C10 -180°; C7-C9-C10-C11 61°", "energy_above_the_lowest_kj_per_mol": 0.00}
{"conformer": "2", "shape": "C5-C6-C7-O8 0°; C6-C7-C9-C10 -180°; C7-C9-C10-C11 61°", "energy_above_the_lowest_kj_per_mol": 0.56}
{"conformer": "3", "shape": "C5-C6-C7-O8 173°; C6-C7-C9-C10 -96°; C7-C9-C10-C11 -65°", "energy_above_the_lowest_kj_per_mol": 0.81}
{"conformer": "4", "shape": "C5-C6-C7-O8 177°; C6-C7-C9-C10 -98°; C7-C9-C10-C11 60°", "energy_above_the_lowest_kj_per_mol": 0.95}
{"conformer": "5", "shape": "C5-C6-C7-O8 3°; C6-C7-C9-C10 98°; C7-C9-C10-C11 -179°", "energy_above_the_lowest_kj_per_mol": 1.34}

**Cc1cccc(C(=O)CCN)c1**

{"conformer": "1", "shape": "C5-C6-C7-O8 -179°; C6-C7-C9-C10 -179°; C7-C9-C10-N11 68°; C9-C10-N11-H23 170°", "energy_above_the_lowest_kj_per_mol": 0.00}
{"conformer": "2", "shape": "C5-C6-C7-O8 2°; C6-C7-C9-C10 -179°; C7-C9-C10-N11 68°; C9-C10-N11-H23 170°", "energy_above_the_lowest_kj_per_mol": 0.53}
{"conformer": "3", "shape": "C5-C6-C7-O8 -179°; C6-C7-C9-C10 -177°; C7-C9-C10-N11 66°; C9-C10-N11-H23 -61°", "energy_above_the_lowest_kj_per_mol": 3.10}
{"conformer": "4", "shape": "C5-C6-C7-O8 0°; C6-C7-C9-C10 177°; C7-C9-C10-N11 -66°; C9-C10-N11-H23 -58°", "energy_above_the_lowest_kj_per_mol": 3.74}
{"conformer": "5", "shape": "C5-C6-C7-O8 -180°; C6-C7-C9-C10 -178°; C7-C9-C10-N11 177°; C9-C10-N11-H23 -173°", "energy_above_the_lowest_kj_per_mol": 6.68}

**Cc1cccc(C(=O)CCO)c1**

{"conformer": "1", "shape": "C5-C6-C7-O8 -177°; C6-C7-C9-C10 178°; C7-C9-C10-O11 64°; C9-C10-O11-H23 -67°; hydrogen bond O11-H···O8 2.15 Å", "energy_above_the_lowest_kj_per_mol": 0.00}
{"conformer": "2", "shape": "C5-C6-C7-O8 3°; C6-C7-C9-C10 177°; C7-C9-C10-O11 64°; C9-C10-O11-H23 -67°; hydrogen bond O11-H···O8 2.15 Å", "energy_above_the_lowest_kj_per_mol": 0.54}
{"conformer": "3", "shape": "C5-C6-C7-O8 2°; C6-C7-C9-C10 177°; C7-C9-C10-O11 64°; C9-C10-O11-H23 -67°; hydrogen bond O11-H···O8 2.15 Å", "energy_above_the_lowest_kj_per_mol": 0.56}
{"conformer": "4", "shape": "C5-C6-C7-O8 -180°; C6-C7-C9-C10 -180°; C7-C9-C10-O11 180°; C9-C10-O11-H23 180°", "energy_above_the_lowest_kj_per_mol": 10.67}
{"conformer": "5", "shape": "C5-C6-C7-O8 0°; C6-C7-C9-C10 -180°; C7-C9-C10-O11 -180°; C9-C10-O11-H23 -180°", "energy_above_the_lowest_kj_per_mol": 11.12}

**Cc1cccc(C(=O)CCl)c1**

{"conformer": "1", "shape": "C5-C6-C7-O8 -178°; C6-C7-C9-Cl10 71°", "energy_above_the_lowest_kj_per_mol": 0.00}
{"conformer": "2", "shape": "C5-C6-C7-O8 0°; C6-C7-C9-Cl10 71°", "energy_above_the_lowest_kj_per_mol": 0.33}
{"conformer": "3", "shape": "C5-C6-C7-O8 180°; C6-C7-C9-Cl10 -180°", "energy_above_the_lowest_kj_per_mol": 2.96}
{"conformer": "4", "shape": "C5-C6-C7-O8 2°; C6-C7-C9-Cl10 178°", "energy_above_the_lowest_kj_per_mol": 3.67}